**Vibrations of C=CCC(=O)Nc1ccccc1, C10H11NO, calculated (isolated molecules, harmonic)**

Frequencies (harmonic, cm-1): 31, 59, 74, 77, 154, 219, 262, 340, 385, 395, 413, 514, 522, 591, 616, 625, 645, 704, 741, 767, 847, 865, 918, 922, 950, 957, 985, 988, 1006, 1017, 1028, 1051, 1109, 1125, 1173, 1199, 1222, 1267, 1276, 1305, 1329, 1344, 1356, 1454, 1474, 1478, 1535, 1577, 1646, 1654, 1688, 1756, 3051, 3117, 3143, 3158, 3166, 3187, 3196, 3211, 3239, 3255, 3597
Zero-point energy: 118.6 kcal/mol
Entropy at 298.15 K (vibrations below 60 cm^-1 counted as 60): 439.2 J/(mol K)
Rotational constants (GHz): 2.038, 0.515, 0.417